Geometry (computed, gas phase, Å, at the energy minimum)

38
C12H17F3N2O3S
O 1.398 3.086 -0.646
C 0.094 -1.934 -1.037
H 1.719 0.464 0.702
H 0.994 -2.298 -1.533
H -0.429 -2.790 -0.616
C -1.167 0.528 -3.756
C 1.744 -0.316 -0.051
H 2.278 -0.434 -2.146
C -0.379 -0.915 1.074
C -0.158 -0.122 -2.830
H -2.051 -1.001 4.437
H -1.682 -0.840 -1.456
C -0.160 -0.209 5.208
H -1.784 0.513 2.578
C 1.910 0.307 -1.434
N 0.111 2.641 -0.296
O 0.101 -0.120 2.057
H -1.210 1.246 -0.732
C -0.834 -1.230 -2.020
N 0.508 -1.077 0.062
F -1.736 -0.377 -4.564
S -0.168 1.358 4.252
H 1.496 3.865 -0.094
H 2.601 -0.959 0.162
H 0.845 -0.608 5.308
C 0.623 0.929 -2.017
F -2.158 1.140 -3.095
H -0.622 -0.116 6.185
H 0.946 1.705 -2.713
H -0.652 -1.873 3.800
H -1.234 -1.971 -2.713
H 2.676 1.075 -1.352
O -1.483 -1.426 1.105
H 0.563 -0.583 -3.510
C -0.871 0.186 3.063
F -0.596 1.447 -4.544
C -0.220 1.610 -0.970
C -1.013 -0.903 4.132

Structure: O=C(O[C@H]1CCS1)N1CC[C@H](/C=N\O)[C@H](C(F)(F)F)CC1

34
C13H12N6O2S
H 4.357 -2.074 -1.973
C 3.540 -1.513 -1.516
H 3.830 0.204 -2.790
H 2.232 0.125 -2.048
C -1.500 0.034 1.857
O 1.465 -1.723 -0.395
H 0.406 -1.720 -2.840
N -1.086 -1.986 2.083
H 2.880 -3.225 -0.383
H -1.131 -2.933 2.420
C 0.719 -2.373 0.480
H 0.776 -2.892 -4.103
C 3.027 -0.470 -2.498
H -4.515 7.088 2.745
C 2.475 -2.508 -1.095
N -3.822 3.999 3.431
N -3.399 5.904 1.464
N -1.889 -1.031 2.561
C -0.266 -1.489 1.141
C -2.904 4.688 1.337
C 1.823 -3.249 -2.251
H -2.333 4.454 0.448
C -4.091 6.107 2.592
C -2.575 2.408 2.197
O 0.788 -3.548 0.758
H 3.927 -1.019 -0.623
N -0.497 -0.204 0.965
C -2.089 1.314 2.039
H 1.066 -3.924 -1.851
S 2.423 -1.214 -4.030
C 1.204 -2.318 -3.283
N -4.320 5.225 3.559
C -3.115 3.721 2.331
H 2.592 -3.859 -2.727

Structure: O=C(OC1CCSCC1)c1nc(C#Cc2cncnn2)n[nH]1

31
C11H13N3O3S
H 0.897 -2.393 2.546
O 0.415 1.372 -0.108
N -1.678 -1.597 -2.224
C -2.142 -2.572 -1.429
H -0.569 2.832 -2.085
H 3.483 -0.734 0.155
O 0.478 2.056 2.038
C -1.531 -0.420 -1.652
C 2.451 -0.393 0.108
C 0.941 1.399 1.148
H 2.997 1.158 1.524
N -2.484 -2.463 -0.156
C -0.918 1.855 -0.219
H 0.090 0.550 -2.571
H -0.143 -1.071 2.004
C 1.891 -0.451 2.476
C -1.204 2.041 -1.691
H 2.825 -0.952 2.730
C -0.977 0.729 -2.434
C 2.152 0.502 1.304
S 1.332 -1.830 0.246
O -1.780 0.903 0.369
H 2.283 0.103 -0.844
C -1.881 -0.277 -0.295
H -2.258 -3.553 -1.865
H -2.241 2.364 -1.781
H 1.528 0.086 3.350
C 0.872 -1.468 1.976
H -1.044 2.753 0.375
H -1.433 0.740 -3.422
N -2.353 -1.268 0.427

Structure: O=C(O[C@H]1CCc2ncnnc2O1)[C@H]1CCSC1